# Electron affinities of radicals, computed (isolated molecules, 298.15 K, machine-learned potential, ±0.5 kcal/mol)

| radical | anion | electron affinity (kcal/mol) |
| --- | --- | --- |
| O=C1C[C]1c1ccco1 | O=C1C[C-]1c1ccco1 | 47.6 |
| [C]#CCC1CCC1=O | [C-]#CCC1CCC1=O | 74.5 |
| C#CC[C]1CCC1=O | C#CC[C-]1CCC1=O | 43.6 |
| C#CCC1C[CH]C1=O | C#CCC1C[CH-]C1=O | 43.7 |
| C=C(C)[C]1CCC1=O | C=C(C)[C-]1CCC1=O | 43.8 |
| C=C(C)C1C[CH]C1=O | C=C(C)C1C[CH-]C1=O | 46.3 |
| C=C[C]1CCC1=O | C=C[C-]1CCC1=O | 43.5 |
| C=CC1C[CH]C1=O | C=CC1C[CH-]C1=O | 45.5 |
| C=CC[C]1CCC1=O | C=CC[C-]1CCC1=O | 41.3 |
| C=CCC1C[CH]C1=O | C=CCC1C[CH-]C1=O | 44.2 |